Relaxed molecules, computed positions (bohr). Atoms in no particular order

{"atoms": ["H", "H", "C", "C", "C", "H", "F", "C", "C", "H", "C", "H", "H", "H", "C", "N", "C", "H", "H", "H", "H", "H", "C"],
 "positions": [[0.193, -3.132, 2.955], [1.353, 0.582, -1.346], [3.928, -2.362, -0.255], [5.894, -3.504, -0.477], [8.268, -4.884, -0.735], [-1.33, 3.322, 1.11], [-4.931, 3.302, 4.658], [-2.928, 2.029, 0.833], [-0.129, -1.558, 1.691], [-1.494, 5.007, -3.171], [-2.675, 3.414, -3.678], [-3.064, -0.464, 3.815], [-4.607, 0.155, -2.475], [8.289, -6.533, 0.496], [-3.457, 1.765, -1.948], [-2.446, -0.392, 2.015], [-5.257, 3.171, 2.053], [-3.171, 3.203, -5.646], [-5.573, 5.074, 1.348], [-6.913, 1.999, 1.697], [8.539, -5.531, -2.67], [9.869, -3.694, -0.23], [1.639, -0.962, -0.041]]}

Bonds of each atom but hydrogen, with their lengths:
C3: C4 2.284, C23 2.692
C4: C3 2.284, C5 2.758
C5: C4 2.758, H14 2.058, H21 2.058, H22 2.058
F7: C17 2.629
C8: H6 2.074, C15 2.843, N16 2.737, C17 2.866
C9: H1 2.044, N16 2.614, C23 2.546
C11: H10 2.047, C15 2.515, H18 2.040
C15: C8 2.843, C11 2.515, H13 2.048
N16: C8 2.737, C9 2.614, H12 1.904
C17: F7 2.629, C8 2.866, H19 2.054, H20 2.060
C23: H2 2.042, C3 2.692, C9 2.546

Double bonds: C9=C23, C11=C15
Triple bond: C3#C4

SMILES: C=C[C@@H](CF)N/C=C/C#CC

Atoms in the order of the SMILES: C11, C15, C8, C17, F7, N16, C9, C23, C3, C4, C5

{"atoms": ["N", "C", "C", "C", "H", "H", "C", "O", "H", "C", "H", "H", "H", "H", "C", "H", "H", "H", "C", "C", "C", "Cl"],
 "positions": [[5.282, 0.957, 2.006], [-1.738, -0.023, 0.047], [3.077, 0.437, 3.21], [-2.468, 1.345, -2.085], [-2.988, 3.314, -1.891], [1.053, 3.49, 4.78], [-2.564, 0.225, -4.459], [2.774, -1.486, 4.435], [-1.883, -0.124, 4.084], [-1.1, -2.565, -0.248], [6.637, -0.372, 2.018], [-0.691, -5.681, -2.835], [-2.996, 2.709, 2.735], [5.418, 2.4, 0.791], [-1.912, -2.304, -4.695], [-0.511, -3.641, 1.385], [-3.14, 1.288, -6.102], [1.473, 3.775, 1.489], [-1.555, 1.245, 2.584], [-1.183, -3.714, -2.61], [1.043, 2.442, 3.002], [-2.024, -3.723, -7.644]]}

Bonds of each atom but hydrogen, with their lengths:
N1: C3 2.566, H11 1.898, H14 1.891
C2: C4 2.636, C10 2.637, C19 2.842
C3: N1 2.566, O8 2.300, C21 2.864
C4: C2 2.636, H5 2.046, C7 2.627
C7: C4 2.627, C15 2.622, H17 2.040
O8: C3 2.300
C10: C2 2.637, H16 2.042, C20 2.628
C15: C7 2.622, C20 2.620, Cl22 3.275
C19: C2 2.842, H9 2.057, H13 2.060, C21 2.891
C20: C10 2.628, H12 2.040, C15 2.620
C21: C3 2.864, H6 2.064, H18 2.062, C19 2.891
Cl22: C15 3.275

Double bond: C3=O8
Aromatic bonds: C2:C4, C2:C10, C4:C7, C7:C15, C10:C20, C15:C20

SMILES: NC(=O)CCc1ccc(Cl)cc1

Atoms in the order of the SMILES: N1, C3, O8, C21, C19, C2, C10, C20, C15, Cl22, C7, C4

{"atoms": ["H", "C", "H", "H", "N", "C", "H", "H", "C", "C", "C", "C", "H", "C", "C", "H", "O", "C", "C", "H", "H", "C"],
 "positions": [[3.559, 1.514, 0.812], [-0.827, 0.088, -3.507], [-1.83, -2.249, 7.255], [-2.845, 4.244, 1.079], [1.765, -2.003, 5.805], [-0.684, -1.384, 5.799], [3.087, -1.72, -7.83], [1.454, -4.448, -6.825], [-0.255, 1.358, 2.219], [-1.769, 0.26, 4.069], [3.201, -0.947, 4.023], [2.293, 0.725, 2.212], [3.995, -3.275, -5.024], [-2.418, 1.61, -1.969], [2.385, -2.731, -6.182], [5.181, -1.463, 4.045], [-7.036, 1.781, -2.787], [-4.875, 1.677, -2.422], [-1.354, 3.09, 0.249], [0.104, 4.366, -0.454], [-3.77, 0.67, 4.161], [0.639, -1.173, -4.724]]}

Bonds of each atom but hydrogen, with their lengths:
C2: C14 2.686, C22 2.285
N5: C6 2.526, C11 2.520
C6: H3 2.045, N5 2.526, C10 2.622
C9: C10 2.631, C12 2.625, C19 2.844
C10: C6 2.622, C9 2.631, H21 2.045
C11: N5 2.520, C12 2.627, H16 2.046
C12: H1 2.046, C9 2.625, C11 2.627
C14: C2 2.686, C18 2.499, C19 2.871
C15: H7 2.057, H8 2.056, H13 2.056, C22 2.757
O17: C18 2.194
C18: C14 2.499, O17 2.194
C19: H4 2.060, C9 2.844, C14 2.871, H20 2.061
C22: C2 2.285, C15 2.757

Double bonds: C14=C18, O17=C18
Triple bond: C2#C22
Aromatic bonds: N5:C6, N5:C11, C6:C10, C9:C10, C9:C12, C11:C12

SMILES: CC#CC(=C=O)Cc1ccncc1

Atoms in the order of the SMILES: C15, C22, C2, C14, C18, O17, C19, C9, C10, C6, N5, C11, C12